**Geometry, computed (isolated molecules, Å, at the energy minimum)**

35
C13H19NO2
H -1.772 2.170 0.439
H 4.366 -0.907 -3.315
H -3.408 1.771 -0.059
C 2.273 -0.173 -0.952
H 1.234 -1.830 -1.866
H 1.123 1.566 1.713
O -2.406 -0.026 -1.873
H 0.154 -0.764 4.110
C -2.427 0.185 1.033
C 0.084 -0.083 0.814
C 2.229 0.780 0.065
H -0.864 1.577 -3.073
C -1.164 -1.277 2.641
H -1.329 2.913 -1.981
O 3.366 -0.132 -1.759
H 0.829 -1.604 2.898
H -2.705 -0.713 0.476
C 0.153 -1.033 -0.202
C -1.962 0.969 -1.342
H -1.325 -2.149 2.003
H 2.599 -0.987 -3.488
H 3.439 -2.108 -2.389
H 3.048 1.480 0.157
H -0.030 1.823 -1.516
H -0.658 -1.736 -0.337
C -2.401 1.363 0.060
C -0.988 1.879 -2.037
C 1.147 0.817 0.931
H -2.039 -1.201 3.290
C 1.229 -1.086 -1.084
C 3.433 -1.095 -2.793
N -0.000 -1.538 3.476
H -3.201 0.340 1.786
H -0.934 0.835 2.418
C -1.093 -0.025 1.757
SMILES: COc1ccc([C@H](CN)CCC(C)=O)cc1

32
C14H16O2
O -0.462 3.131 -0.631
C 0.984 1.435 -3.356
H -2.221 2.661 0.246
C 0.967 0.540 -2.088
O -1.528 0.737 1.588
C -0.759 1.002 0.427
C 0.112 -2.284 2.917
C -1.187 -0.346 2.349
H -1.978 -0.535 -0.551
C -0.657 -2.485 4.052
H 0.307 1.035 -4.111
H 2.915 -0.625 -2.056
H 1.329 1.130 -1.246
C 2.135 -0.258 -2.719
H 0.923 -2.960 2.684
C -1.185 2.390 -0.017
H -0.450 -3.316 4.711
H 3.148 1.636 -3.131
H 0.306 1.041 0.668
H 0.457 -1.092 1.168
C -1.700 -1.605 4.334
C -1.053 0.015 -0.673
C -0.143 -1.217 2.055
H -2.308 -1.747 5.216
H -0.634 -0.893 -2.493
C 2.433 0.968 -3.608
H 0.785 2.494 -3.214
H 1.750 -1.087 -3.313
C -0.293 -0.171 -1.757
C -1.967 -0.540 3.490
H -2.769 0.154 3.694
H 2.742 0.791 -4.635
SMILES: O=C[C@H](/C=C\C1CCC1)Oc1ccccc1

33
C11H19OPSi
H -3.820 1.793 0.841
H -0.747 2.497 -2.052
H -1.557 -0.359 -2.903
C 0.292 -0.024 -0.216
C -2.499 -0.235 -2.366
C -0.314 -0.616 2.427
H -4.676 1.528 -0.675
C -3.915 1.117 -0.010
H -2.824 -1.221 -2.033
Si -2.295 0.929 -0.921
H -3.238 0.144 -3.073
C 3.287 -2.549 0.213
C -1.700 2.590 -1.530
H 2.583 -3.159 -0.349
C -1.010 0.218 0.247
O 2.983 -0.428 -1.519
H 5.065 -0.078 0.634
H 3.212 -2.796 1.271
H -2.282 0.085 1.977
H -4.281 0.158 0.358
C 0.968 -0.847 1.947
H 3.820 1.160 0.880
C -1.289 -0.089 1.582
H 3.946 -0.204 2.012
H 0.569 0.194 -1.242
H -1.558 3.283 -0.700
H 4.297 -2.759 -0.138
P 2.914 -0.814 -0.095
H -0.555 -0.844 3.456
H 1.721 -1.255 2.610
H -2.418 3.034 -2.222
C 1.278 -0.550 0.617
C 4.044 0.098 0.970
SMILES: C[Si](C)(C)c1cccc(P(C)(C)=O)c1

22
C7H7FN4O2S
C -0.720 -0.248 0.491
C -2.649 0.855 1.406
H 1.831 -3.567 -2.299
H -3.229 0.121 0.853
C 3.280 -0.070 -2.442
C -0.719 2.216 0.932
N 1.554 -1.802 -1.700
F -2.595 0.408 2.725
C 2.476 -0.880 -2.064
S -0.098 -2.694 0.254
H 3.991 0.646 -2.771
H 0.906 1.565 -0.135
O -1.314 3.166 1.395
N 0.235 -0.257 -0.502
H -1.690 -1.687 1.840
N 0.564 2.271 0.498
H 0.936 3.201 0.447
C 0.633 -1.473 -0.704
C -1.027 -1.465 1.024
O 2.089 -3.095 -1.500
H -3.103 1.837 1.412
N -1.351 0.954 0.839
SMILES: C#CN(O)c1nc(N(CF)C(N)=O)cs1